Bond dissociation enthalpies (computed, gas phase, 298.15 K, some bonds left out, ±1.8 kJ/mol):

**O=Cc1cn[nH]c1**

{"bond": "C-H", "radicals_formed": "O=[C]c1cn[nH]c1 + [H] (hydrogen atom)", "bond_dissociation_enthalpy_kj_per_mol": 376}
{"bond": "C-C", "radicals_formed": "[CH]=O (formyl radical) + [c]1cn[nH]c1", "bond_dissociation_enthalpy_kj_per_mol": 446}
{"bond": "N-H", "radicals_formed": "O=CC1=C[N]N=C1 + [H] (hydrogen atom)", "bond_dissociation_enthalpy_kj_per_mol": 467}
{"bond": "C-H", "radicals_formed": "O=Cc1[c]n[nH]c1 + [H] (hydrogen atom)", "bond_dissociation_enthalpy_kj_per_mol": 497}
{"bond": "C-H", "radicals_formed": "O=Cc1[c][nH]nc1 + [H] (hydrogen atom)", "bond_dissociation_enthalpy_kj_per_mol": 502}

**O=Cc1cn[nH]n1**

{"bond": "C-H", "radicals_formed": "O=[C]c1cn[nH]n1 + [H] (hydrogen atom)", "bond_dissociation_enthalpy_kj_per_mol": 386}
{"bond": "C-C", "radicals_formed": "[CH]=O (formyl radical) + [c]1cn[nH]n1", "bond_dissociation_enthalpy_kj_per_mol": 438}
{"bond": "N-H", "radicals_formed": "O=CC1=N[N]N=C1 + [H] (hydrogen atom)", "bond_dissociation_enthalpy_kj_per_mol": 474}
{"bond": "C-H", "radicals_formed": "O=Cc1[c]n[nH]n1 + [H] (hydrogen atom)", "bond_dissociation_enthalpy_kj_per_mol": 507}

**O=Cc1cncc(C(F)F)n1**

{"bond": "C-C", "radicals_formed": "[CH]=O (formyl radical) + FC(F)c1cnc[c]n1", "bond_dissociation_enthalpy_kj_per_mol": 389}
{"bond": "C-H", "radicals_formed": "O=[C]c1cncc(C(F)F)n1 + [H] (hydrogen atom)", "bond_dissociation_enthalpy_kj_per_mol": 390}
{"bond": "C-C", "radicals_formed": "O=Cc1cnc[c]n1 + F[CH]F", "bond_dissociation_enthalpy_kj_per_mol": 421}
{"bond": "C-F", "radicals_formed": "O=Cc1cncc([CH]F)n1 + [F] (fluorine atom)", "bond_dissociation_enthalpy_kj_per_mol": 446}
{"bond": "C-H", "radicals_formed": "O=Cc1cn[c]c(C(F)F)n1 + [H] (hydrogen atom)", "bond_dissociation_enthalpy_kj_per_mol": 456}
{"bond": "C-H", "radicals_formed": "O=Cc1[c]ncc(C(F)F)n1 + [H] (hydrogen atom)", "bond_dissociation_enthalpy_kj_per_mol": 460}